**Conformers of O=C(NC1CCCC1)[C@H]1CCCCNC1 (computed, gas phase, atoms numbered as in the SMILES, hydrogens last, machine-learned potential, ±0.4 kJ/mol)**

{"conformer": "1", "shape": "O1-C2-N3-C4 -4°; C2-N3-C4-C5 -64°; O1-C2-C9-C10 95°; hydrogen bond N3-H···N14 2.14 Å", "energy_above_the_lowest_kj_per_mol": 0.0}
{"conformer": "2", "shape": "O1-C2-N3-C4 6°; C2-N3-C4-C5 78°; O1-C2-C9-C10 -81°", "energy_above_the_lowest_kj_per_mol": 7.1}
{"conformer": "3", "shape": "O1-C2-N3-C4 5°; C2-N3-C4-C5 79°; O1-C2-C9-C10 -164°", "energy_above_the_lowest_kj_per_mol": 9.6}
{"conformer": "4", "shape": "O1-C2-N3-C4 1°; C2-N3-C4-C5 -79°; O1-C2-C9-C10 -102°", "energy_above_the_lowest_kj_per_mol": 12.2}
{"conformer": "5", "shape": "O1-C2-N3-C4 0°; C2-N3-C4-C5 -161°; O1-C2-C9-C10 -56°", "energy_above_the_lowest_kj_per_mol": 12.7}